Calculated geometry (isolated molecules, Å, at the energy minimum)

31
C13H15NO2
H 1.6584 0.9470 0.0185
C -1.4071 1.3435 -2.2869
H 2.5151 3.0683 0.2822
C -1.4426 -1.6430 0.8485
O 0.7383 -0.8613 1.3555
H -2.3273 -1.0282 1.0324
C 0.8281 2.0449 -1.6489
O -3.1934 -3.5407 1.7566
H 3.4905 1.3970 -1.3142
C 3.3954 2.4198 -1.6472
C 1.9937 2.9339 -1.8670
H -2.2671 1.4523 -2.9319
H -2.2776 -0.2462 -1.1477
C 0.8132 1.0814 -0.6435
H -0.3017 -2.4421 2.4049
H -0.3048 2.9061 -3.2531
H -1.6452 -2.2030 -0.0679
C -0.2988 2.1624 -2.4668
C -2.1188 -3.4409 2.3266
C -0.2389 -0.7491 0.6398
C -1.7378 -4.3171 3.4930
H -0.7367 -4.1148 3.8666
N -1.1933 -2.5285 1.9470
H -1.8042 -5.3565 3.1810
H -2.4590 -4.1628 4.2923
H 4.1612 2.7530 -2.3304
H 3.1825 4.4296 -0.7288
C -0.2940 0.2558 -0.4551
C 2.8138 3.4162 -0.6956
H 1.8700 3.6369 -2.6787
C -1.4119 0.3863 -1.2811

Structure: CC(=O)NCC(=O)c1cccc(C2CC2)c1

28
C11H13NO3
C 0.6156 0.1071 0.4445
H -2.9926 0.0411 -1.1196
C 3.0093 0.1474 0.1584
H 2.3927 -1.9018 3.9814
C 1.7298 0.1385 -0.3910
H -4.5279 -0.8458 -3.9717
C 3.1738 0.1234 1.5351
O -1.7375 0.0561 0.6482
H 1.2994 0.1450 4.3810
H 4.1667 0.1206 1.9648
H -4.8315 0.0115 -2.4473
H -0.4410 -0.7640 -2.0302
N -2.3571 0.0624 -1.8992
H 3.8727 0.1732 -0.4904
H 2.9099 0.8444 4.2050
C -2.7838 0.0675 -3.1847
C -4.2779 0.0336 -3.3831
C -0.7718 0.0845 -0.0903
C 0.7919 0.0853 1.8317
H -0.0871 0.0599 2.4626
O 2.9200 -1.1580 4.2814
O -1.9998 0.0968 -4.1193
C 2.0632 0.0941 2.3851
C 2.2616 0.0342 3.8752
H -4.5703 0.9107 -3.9555
H -0.4838 0.9836 -2.0144
C -0.9580 0.0937 -1.5923
H 1.6134 0.1548 -1.4655

Structure: CC(=O)NCC(=O)c1cccc(CO)c1

24
C10H10FNO2
C -0.3933 0.5998 -0.1307
F 1.1211 4.2197 2.6545
N -1.2303 -1.1443 -1.5597
C 0.3952 2.4481 1.3055
C 1.5146 0.3120 1.4966
H 1.6288 -0.7200 1.1996
O -0.5455 -3.2772 -1.7547
C 2.2279 2.1650 2.8656
H -0.3721 -1.4942 0.3141
C 1.2453 2.9415 2.2716
C -1.3014 -2.3842 -2.1013
H -1.8460 -0.3986 -1.8357
C -0.2533 -0.8439 -0.5564
H 2.8689 2.5994 3.6179
H 3.1162 0.2189 2.9201
C 0.5341 1.1152 0.9145
C -2.3646 -2.5852 -3.1501
H -2.9558 -1.6911 -3.3331
H 0.7592 -1.0178 -0.9301
O -1.2404 1.3128 -0.6310
C 2.3567 0.8402 2.4691
H -3.0188 -3.3919 -2.8285
H -0.3632 3.0718 0.8569
H -1.8833 -2.8958 -4.0744

Structure: CC(=O)NCC(=O)c1cccc(F)c1

30
C12H13NO4
H -1.9051 -2.9562 -5.2662
H -0.2895 0.6792 2.7208
C 0.1537 -1.4682 0.8852
C -0.3652 -2.8876 -0.9958
H 0.3096 3.2460 1.6756
C 0.0685 1.0413 0.6368
H 0.4381 -1.3706 1.9228
O 0.8378 2.1959 4.6088
C 0.4370 1.2031 2.0951
H 1.4016 0.7219 2.2789
O -1.0204 -1.8419 -3.0820
H -0.2949 -3.0893 -6.0177
H -1.0053 -1.4970 -5.6478
C 0.6708 2.9981 3.7045
H 0.1769 -3.6118 0.9420
O -0.1098 2.0171 -0.0657
C -0.9060 -2.5291 -5.3199
H 0.6025 5.0605 3.0140
C -0.0676 -0.3390 0.0983
C -0.5774 -1.7517 -1.7688
H -0.2032 4.7309 4.5594
C 0.0054 -2.7362 0.3334
C 0.6550 4.4876 3.9368
C -0.2705 -2.5664 -3.9652
H 1.5527 4.7608 4.4847
N 0.4814 2.5967 2.4245
H -0.6045 0.3903 -1.8505
H -0.4821 -3.8679 -1.4310
C -0.4321 -0.4846 -1.2412
O 0.7425 -3.1320 -3.6696

Structure: CC(=O)NCC(=O)c1cccc(OC(C)=O)c1